Isomers of C7H10O2S, computed (gas phase, 298.15 K, from a machine-learned potential, ±0.8 kJ/mol):

isomer: enthalpy above the lowest of these (kJ/mol)
C=C[C@@H]1C[C@H](SC)OC1=O: 3.6
C=C[C@@H]1C[C@@H](SC)OC1=O: 0.0